# Geometry, computed (gas phase, Å, at the energy minimum)

## C[Si](C)(C)[C@H]1CNC[C@@H]2CCOCO[C@@H]21, C11H23NO2Si

38
C11H23NO2Si
H -2.459 -1.760 -0.493
H 0.185 -3.718 -1.954
H -1.052 -0.404 3.040
C 0.169 1.477 -1.470
O 0.930 -0.920 3.232
C -2.231 -1.510 -1.529
H 0.732 1.434 -2.401
C -0.454 0.242 0.610
H -0.606 -2.128 2.863
H -1.530 0.386 0.434
H 1.579 -2.777 -1.424
H 2.076 0.702 1.377
H 1.855 2.181 2.291
H -0.343 -1.806 -4.197
C 0.029 1.432 1.445
H -0.684 1.590 2.262
H -2.767 -0.594 -1.785
C -0.316 -1.107 2.631
Si -0.386 -1.318 -1.774
H -1.114 2.885 0.350
H 1.312 -0.053 -0.539
N 0.737 2.526 -0.631
H -0.883 1.691 -1.730
H -0.609 -0.085 -3.934
H 0.637 0.944 4.059
O -0.266 -1.030 1.235
H -2.622 -2.308 -2.162
H 0.326 3.540 1.142
C -0.051 -0.954 -3.582
H 1.009 -0.766 -3.763
C -0.053 2.688 0.578
H 0.297 -3.158 -0.276
H 2.305 0.392 3.849
C 0.499 -2.893 -1.313
C 1.327 0.434 3.374
C 0.252 0.140 -0.741
C 1.405 1.209 2.068
H 0.764 3.399 -1.140

Rotational constants (GHz): 0.768, 0.423, 0.320

## C=C(C)C[C@H](CC=O)c1ccc(N)cc1, C13H17NO

32
C13H17NO
C 1.260 2.629 -0.785
H -3.362 -1.090 1.943
H 1.400 4.293 -2.077
H 0.287 0.921 -2.514
C -0.311 -0.668 0.493
N -2.353 -3.226 3.160
C -2.329 -1.291 1.692
H 2.984 1.402 -1.181
H -2.174 0.409 0.418
C -1.689 -2.402 2.244
O 1.149 -1.928 -2.147
C 2.736 2.361 -0.724
H -3.354 -3.236 3.053
H 0.683 1.740 1.062
C -0.093 0.111 -1.879
H 3.299 3.137 -1.238
C 0.758 3.631 -1.511
C 0.376 1.712 0.013
C 0.316 -1.781 1.048
H -1.183 0.198 -1.910
H -0.307 3.817 -1.549
C -1.647 -0.443 0.830
H -1.986 -4.162 3.207
H 0.157 -3.492 2.331
C 0.432 0.246 -0.453
C 0.299 -1.174 -2.554
H 3.072 2.315 0.313
H 1.474 -0.076 -0.455
H -0.653 2.073 -0.030
H 1.344 -1.993 0.785
C -0.355 -2.636 1.913
H -0.231 -1.395 -3.498

Rotational constants (GHz): 1.019, 0.327, 0.289

## CO[C@H]1SCC[C@H]1S[C@@H]1CCCCCN1, C11H21NOS2

36
C11H21NOS2
C 0.032 -1.004 3.670
O -1.398 1.230 -2.033
H 1.404 -2.294 -2.308
H -1.535 0.114 2.667
H -1.744 -1.623 2.644
C -0.121 -0.815 -1.855
C -2.308 2.013 -2.779
H -0.017 -2.334 -3.366
H -1.857 -0.453 -3.081
H -1.834 2.404 -3.682
H 0.591 -1.922 3.459
C -0.978 0.101 -2.730
S 1.041 0.087 -0.792
S 0.039 0.495 -4.227
H 1.758 -0.138 4.586
C 0.775 1.330 1.599
H -0.489 -1.175 4.615
H 0.054 1.913 2.178
C 1.329 -0.718 -3.810
C -0.999 -0.831 2.557
H -2.609 2.841 -2.144
H 0.380 -1.505 1.216
C 0.671 -1.679 -2.828
N -0.421 -0.885 1.213
H -0.755 -1.404 -1.193
H 1.323 2.049 0.988
H -0.892 0.920 0.299
H 2.508 1.315 2.858
C 1.010 0.154 3.845
H -3.189 1.428 -3.060
H 1.652 -1.210 -4.724
H 2.181 -0.212 -3.358
H 2.211 -0.219 2.077
C 1.716 0.620 2.572
H 0.477 1.011 4.268
C -0.007 0.397 0.658

Rotational constants (GHz): 0.991, 0.252, 0.235

## C=CCCC(=O)c1ccc(F)cc1, C11H11FO

24
C11H11FO
C 2.540 1.882 0.501
H -1.711 0.596 -2.293
C -2.552 -1.381 -2.214
C 1.409 1.803 1.481
H -0.686 -1.710 1.159
O -0.302 1.775 -0.699
H -0.225 0.497 2.039
C -1.110 -0.430 -0.520
C 0.493 0.611 1.221
H -3.083 -1.322 -3.152
H 1.812 1.725 2.491
H 1.074 -0.313 1.190
C -0.303 0.741 -0.060
C -1.966 -2.677 -0.246
C -1.204 -1.610 0.217
C -1.792 -0.326 -1.735
H 2.271 2.068 -0.531
H 4.118 1.545 1.858
H 4.605 1.784 0.092
F -3.352 -3.564 -1.912
C -2.621 -2.538 -1.455
H -2.052 -3.598 0.309
H 0.815 2.717 1.426
C 3.821 1.727 0.833

Rotational constants (GHz): 2.337, 0.325, 0.307

## NS(=O)(=O)[C@H]1CC[C@@H](B(O)O)C[C@@H]1F, C6H13BFNO4S

27
C6H13BFNO4S
H -2.259 0.395 3.386
O -2.065 0.801 2.540
H -2.379 1.530 0.084
H -1.930 -0.346 -1.501
H 1.030 -0.787 0.805
H -1.162 1.982 -1.103
H 2.482 -2.132 -1.796
C -1.246 -0.124 -0.684
H 0.005 0.141 3.892
H 1.701 -2.021 -3.286
O 0.274 0.540 3.064
N 1.690 -2.415 -2.357
H 1.788 1.515 1.189
C -1.360 1.332 -0.246
B -0.740 0.942 2.241
F 2.478 -0.329 -0.506
C 1.060 1.336 0.400
C -0.364 1.645 0.875
C 0.183 -0.442 -1.137
H 1.320 1.970 -0.451
C 1.173 -0.107 -0.036
H -0.414 2.720 1.089
O -0.745 -2.396 -2.584
S 0.265 -2.174 -1.600
H 0.426 0.129 -2.037
H -1.512 -0.784 0.146
O 0.304 -2.921 -0.385

Rotational constants (GHz): 1.058, 0.405, 0.369